**Electron affinities of radicals, calculated (isolated molecules, 298.15 K, ±2 kJ/mol)**

radical                      anion                         electron affinity (kJ/mol)
O=C([CH]c1ccco1)OCO          O=C([CH-]c1ccco1)OCO          200
O=C([CH]c1ccco1)OCOC(F)(F)F  O=C([CH-]c1ccco1)OCOC(F)(F)F  219